## Tautomeric equilibria, calculated (isolated molecules, 298.15 K, ±1.7 kJ/mol)

tautomer A               tautomer B               ΔH (A to B) (kJ/mol)  ΔG (A to B) (kJ/mol)  B at equilibrium (%)
C=CCC(=O)CC=C(O)OC(=C)O  C=CCC(=O)CCC(=O)OC(C)=O  -187.6                -187.9                >99
CCCC(=O)C=CC(=O)OC(C)=O  C=CCC(=O)CCC(=O)OC(C)=O  -4.7                  -2.2                  71
C=CC=C(O)CCC(=O)OC(C)=O  C=CCC(=O)CCC(=O)OC(C)=O  -32.0                 -32.9                 >99
CC=CC(=O)CC=C(O)OC(C)=O  C=CCC(=O)CCC(=O)OC(C)=O  -53.5                 -54.6                 >99
CC=C1N=CC(F)=CN1         CCc1ncc(F)cn1            -108.9                -106.2                >99
CN=C(O)CCC#N             CNC(=O)CCC#N             -60.6                 -64.3                 >99
CNC(O)=CCC#N             CNC(=O)CCC#N             -99.3                 -105.5                >99
N#CCNC(O)=NCO            N#CCNC(=O)NCO            -61.1                 -62.7                 >99
N#CCN=C(O)NCO            N#CCNC(=O)NCO            -65.7                 -64.6                 >99